## Computed geometry (isolated molecules, Å, at the energy minimum)

### C[Si](C)(C)/C=C/[C@@H](O)C(N)=O, C7H15NO2Si

26
C[Si](C)(C)/C=C/[C@@H](O)C(N)=O
H -2.5378 -0.3124 0.7049
H 0.5242 -0.6324 1.4937
H 2.7945 -0.0827 -2.1046
H -3.6466 -0.6381 1.9968
H 1.5220 0.3375 -3.2497
H -0.8739 2.1116 -2.3175
Si 0.9302 1.0786 -0.9597
H 2.5984 0.8427 0.8606
H -0.6024 -3.4504 2.4723
N -2.8646 -0.9186 1.4343
H -0.6329 -0.9409 -1.3179
C 1.9034 1.6185 0.5369
H 0.2782 3.3271 -1.7727
H 1.2499 1.8573 1.3769
C 2.0776 0.6911 -2.3799
C -0.2597 2.4265 -1.4725
C -0.0574 -1.0357 0.6695
C -0.0445 -0.4558 -0.5380
H -0.9281 2.6957 -0.6534
O -2.3008 -2.5571 2.8956
H -1.2512 -2.6948 0.0901
C -2.0737 -1.9133 1.8869
H 2.6370 1.5781 -2.6812
H 2.4862 2.5118 0.3071
C -0.8576 -2.2570 1.0159
O -0.0702 -3.1874 1.7059

Rotational constants (GHz): 1.717, 0.417, 0.382

### CSC[P@@H][C@H]1CO1, C4H9OPS

16
CSC[P@@H][C@H]1CO1
H 3.0147 1.3816 -0.8799
H -0.5627 -1.2357 -2.0645
C 1.2381 0.3090 -1.6204
O 2.2807 -0.5855 -1.2128
P -0.5111 -0.0878 -1.2383
H 1.3773 0.7094 -2.6202
H -1.0538 -1.7756 0.4265
H 0.6813 -1.4526 0.4066
H 1.9222 0.7139 0.4378
C 2.2133 0.7084 -0.6049
H -2.4419 0.9305 0.7426
C -2.1999 0.4844 1.7050
H -2.4107 1.2010 2.4948
H -2.7985 -0.4102 1.8641
C -0.3034 -0.9871 0.3631
S -0.4454 0.0963 1.8004

Rotational constants (GHz): 3.271, 1.093, 0.936

### CN(C)C[C@@H](CC(=O)O)N=O, C6H12N2O3

23
CN(C)C[C@@H](CC(=O)O)N=O
C -0.4578 -0.6329 -0.9238
N 0.8074 -0.6850 -0.2147
H 0.5775 -2.6649 0.5199
H -1.8661 2.2425 0.3499
C -1.0109 1.6022 0.1250
H -0.8650 -1.6338 -1.1293
C -1.4890 0.1950 -0.1578
N -2.7398 0.1128 -0.9681
H 2.8313 -1.0196 -0.5769
O -3.2005 1.1771 -1.2981
H 1.9522 -0.2731 -1.9143
H -0.0098 -1.3685 1.5932
C -0.1096 1.6359 1.3258
H 1.7166 -1.6276 1.4052
C 1.8904 -1.0191 -1.1240
H 1.3817 2.5080 2.0173
H -0.2888 -0.1444 -1.8864
O 0.8885 2.5264 1.1876
O -0.2785 1.0002 2.3354
C 0.7634 -1.6420 0.8801
H 1.7605 -2.0094 -1.5858
H -0.5014 2.0320 -0.7344
H -1.7524 -0.3119 0.7741

Rotational constants (GHz): 1.161, 0.940, 0.646